**Computed acidities (gas phase, 298.15 K, machine-learned potential, ±0.5 kcal/mol)**

O=[N+]([O-])C1CN(CO)CCO1:

ion formed	atom	deprotonation enthalpy (kcal/mol)
O=[N+]([O-])[C-]1CN(CO)CCO1	C	353.9
O=[N+]([O-])C1CN(C[O-])CCO1	O	355.3

O=[N+]([O-])C1CN(Cl)CCO1:

ion formed	atom	deprotonation enthalpy (kcal/mol)
O=[N+]([O-])[C-]1CN(Cl)CCO1	C	347.5

O=[N+]([O-])C1CN(S)CCO1:

ion formed	atom	deprotonation enthalpy (kcal/mol)
O=[N+]([O-])C1CN([S-])CCO1	S	341.4
O=[N+]([O-])[C-]1CN(S)CCO1	C	354.3

O=[N+]([O-])C1CN(c2ccccc2)CCO1:

ion formed	atom	deprotonation enthalpy (kcal/mol)
O=[N+]([O-])[C-]1CN(c2ccccc2)CCO1	C	355.0

O=[N+]([O-])C1CNCCO1:

ion formed	atom	deprotonation enthalpy (kcal/mol)
O=[N+]([O-])[C-]1CNCCO1	C	357.5
O=[N+]([O-])C1C[N-]CCO1	N	372.2

O=[N+]([O-])N1CCOC(CO)C1:

ion formed	atom	deprotonation enthalpy (kcal/mol)
O=[N+]([O-])N1CCOC(C[O-])C1	O	364.2